## Isomers, calculated (gas phase, 298.15 K)

### C4H6F3NOS (±0.009 eV)

isomer	relative enthalpy (eV)
CS[C@H]1N[C@H]1OC(F)(F)F	0.098
CS[C@H]1N[C@@H]1OC(F)(F)F	0.000

### C14H16N2O (±0.012 eV)

isomer	relative enthalpy (eV)
C[C@H](c1ncon1)[C@@H]1CCCc2ccccc21	0.008
C[C@H](c1ncon1)[C@H]1CCCc2ccccc21	0.000

### C9H13FNO2PS (±0.03 eV)

isomer	relative enthalpy (eV)
COc1cnc(F)c(O)c1SCP(C)C	0.444
CP(C)c1cc(F)cc(N)c1S(C)(=O)=O	0.000